# Computed isomers (isolated molecules, 298.15 K)

## C6H8N2S (±0.4 kcal/mol)

| isomer | enthalpy above the lowest of these (kcal/mol) |
| --- | --- |
| C=CNC(=S)NC#CC | 37.6 |
| CS/C=C/C=N/CC#N | 23.5 |
| CSC[C@H](C#N)CC#N | 2.8 |
| CS[C@H](C#N)CCC#N | 2.4 |
| N/C=N/Cc1cccs1 | 0.0 |

## C8H16N4O2 (±0.6 kcal/mol)

| isomer | enthalpy above the lowest of these (kcal/mol) |
| --- | --- |
| CO[C@H](C)[C@H](CO)CNc1c[nH]nn1 | 25.7 |
| CC(C)(C)[C@H](N)[C@H](O)c1nc(N)no1 | 0.0 |

## C9H15FOS (±0.5 kcal/mol)

| isomer | enthalpy above the lowest of these (kcal/mol) |
| --- | --- |
| C=C[C@H](CF)C[C@H](C=C)[S@](C)=O | 52.6 |
| CO[C@]1(F)CCC[C@@H]2CCS[C@@H]21 | 0.0 |

## C15H19FO3 (±0.8 kcal/mol)

| isomer | enthalpy above the lowest of these (kcal/mol) |
| --- | --- |
| CO[C@H](C(=O)c1ccccc1)[C@@H]1[C@H](O)CCC[C@H]1F | 17.1 |
| CC[C@H]1[C@@H](Oc2ccccc2F)CCC[C@@H]1C(=O)O | 0.0 |

## C11H12N2O5 (±0.8 kcal/mol)

| isomer | enthalpy above the lowest of these (kcal/mol) |
| --- | --- |
| CC(=O)OCC(=N)OCc1ccc([N+](=O)[O-])cc1 | 29.6 |
| CC(=O)OCOC(=N)Cc1ccc([N+](=O)[O-])cc1 | 25.3 |
| O=C(C[C@@H]1CCc2onnc2C1)[C@@H]1O[C@@H]1C(=O)O | 20.9 |
| CC(=O)NCC(=O)[C@H](O)c1ccc([N+](=O)[O-])cc1 | 20.0 |
| NCCC(=O)OC(=O)Cc1ccc([N+](=O)[O-])cc1 | 18.8 |
| CC(=O)OCC(=O)NCc1ccc([N+](=O)[O-])cc1 | 12.5 |
| CC(=O)N[C@H](Cc1ccc([N+](=O)[O-])cc1)C(=O)O | 0.1 |
| O=C(O)CCNC(=O)Cc1ccc([N+](=O)[O-])cc1 | 0.0 |

## C14H19N3O4S2 (±0.3 kcal/mol)

| isomer | enthalpy above the lowest of these (kcal/mol) |
| --- | --- |
| CN(N)[C@H]1C[C@H]2C[C@H]([C@@H](C#N)Oc3coc(S(C)(=O)=O)c3)[C@H]2S1 | 1.1 |
| CN(N)[C@H]1C[C@H]2C[C@@H]([C@H](C#N)Oc3coc(S(C)(=O)=O)c3)[C@H]2S1 | 0.3 |
| CN(N)[C@H]1C[C@@H]2C[C@H]([C@H](C#N)Oc3coc(S(C)(=O)=O)c3)[C@@H]2S1 | 0.0 |

## C13H23N3O2 (±0.3 kcal/mol)

| isomer | enthalpy above the lowest of these (kcal/mol) |
| --- | --- |
| O=C(N[C@H]1CCO[C@H]2CCCN[C@H]12)[C@H]1CCNC1 | 8.1 |
| O=C(N[C@H]1CCO[C@@H]2CCCN[C@H]21)[C@@H]1CCNC1 | 2.7 |
| O=C(N[C@H]1CCO[C@@H]2CCCN[C@H]21)[C@H]1CCNC1 | 2.2 |
| O=C(N[C@H]1CCO[C@H]2CCCN[C@@H]12)[C@H]1CCNC1 | 0.0 |

## C8H12O3 (±0.2 kcal/mol)

| isomer | enthalpy above the lowest of these (kcal/mol) |
| --- | --- |
| CC/C(O)=C\C(=O)CC(C)=O | 9.2 |
| CC/C(O)=C/C(=O)CC(C)=O | 0.0 |